# Conformers of O=C[C@@H](Cc1ccc(C(F)(F)F)cc1)C1CCC1 (calculated, gas phase, atoms numbered as in the SMILES, hydrogens last, ±0.1 kcal/mol)

conformer: shape, relative energy (kcal/mol)
- 1: O1-C2-C3-C4 -17°; C2-C3-C4-C5 -74°; C3-C4-C5-C6 95°; C7-C8-C9-F10 -57°; C2-C3-C15-C16 168°, 0.00
- 2: O1-C2-C3-C4 -5°; C2-C3-C4-C5 -174°; C3-C4-C5-C6 67°; C7-C8-C9-F10 -35°; C2-C3-C15-C16 162°, 0.48
- 3: O1-C2-C3-C4 -124°; C2-C3-C4-C5 73°; C3-C4-C5-C6 -75°; C7-C8-C9-F10 -129°; C2-C3-C15-C16 172°, 0.85
- 4: O1-C2-C3-C4 -113°; C2-C3-C4-C5 -64°; C3-C4-C5-C6 -75°; C7-C8-C9-F10 46°; C2-C3-C15-C16 171°, 1.01
- 5: O1-C2-C3-C4 -12°; C2-C3-C4-C5 -172°; C3-C4-C5-C6 75°; C7-C8-C9-F10 59°; C2-C3-C15-C16 -59°, 1.12